Computed conformers (isolated molecules, atoms numbered as in the SMILES, hydrogens last, from a machine-learned potential, ±0.1 kcal/mol):

CC(C)[C@H]1C[C@H](c2ccccc2)CCC1=O:

| conformer | shape | ΔE (kcal/mol) |
| --- | --- | --- |
| 1 | C1-C2-C4-C5 55°; C5-C6-C7-C8 -61° | 0.00 |
| 2 | C1-C2-C4-C5 172°; C5-C6-C7-C8 120° | 2.54 |
| 3 | C1-C2-C4-C5 72°; C5-C6-C7-C8 -44° | 2.84 |
| 4 | C1-C2-C4-C5 73°; C5-C6-C7-C8 -67° | 3.04 |
| 5 | C1-C2-C4-C5 -61°; C5-C6-C7-C8 -67° | 3.27 |

CC(C)[C@H]1C[C@@H](c2ccccc2)CCC1=O:

| conformer | shape | ΔE (kcal/mol) |
| --- | --- | --- |
| 1 | C1-C2-C4-C5 -53°; C5-C6-C7-C8 -119° | 0.00 |
| 2 | C1-C2-C4-C5 171°; C5-C6-C7-C8 -118° | 0.79 |
| 3 | C1-C2-C4-C5 70°; C5-C6-C7-C8 -109° | 3.62 |
| 4 | C1-C2-C4-C5 177°; C5-C6-C7-C8 -121° | 3.70 |

C=C[C@H]1CCC[C@H]2CCCC[C@H](/C=N/[C@@H]3CCC[C@@H]3Cl)[C@@H]21:

| conformer | shape | ΔE (kcal/mol) |
| --- | --- | --- |
| 1 | C1-C2-C3-C4 115°; C11-C12-C13-N14 119°; C13-N14-C15-C16 -131°; C2 on C3 equatorial; C8 on C7 equatorial; C12 on C21 equatorial | 0.00 |
| 2 | C1-C2-C3-C4 -16°; C11-C12-C13-N14 112°; C13-N14-C15-C16 -136°; C2 on C3 equatorial; C8 on C7 equatorial; C12 on C21 equatorial | 0.59 |
| 3 | C1-C2-C3-C4 -18°; C11-C12-C13-N14 -118°; C13-N14-C15-C16 -127°; C2 on C3 equatorial; C8 on C7 equatorial; C12 on C21 equatorial | 0.83 |
| 4 | C1-C2-C3-C4 -88°; C11-C12-C13-N14 -121°; C13-N14-C15-C16 -131°; C2 on C3 equatorial; C8 on C7 equatorial; C12 on C21 equatorial | 1.86 |
| 5 | C1-C2-C3-C4 -16°; C11-C12-C13-N14 93°; C13-N14-C15-C16 -126°; C2 on C3 equatorial; C8 on C7 equatorial; C12 on C21 equatorial | 1.90 |

C=C[C@H]1CCC[C@H]2CCCC[C@H](/C=N\[C@@H]3CCC[C@H]3Cl)[C@H]21:

| conformer | shape | ΔE (kcal/mol) |
| --- | --- | --- |
| 1 | C1-C2-C3-C4 -5°; C11-C12-C13-N14 89°; C13-N14-C15-C16 -108°; C2 on C3 equatorial; C8 on C7 equatorial; C12 on C21 axial | 0.00 |
| 2 | C1-C2-C3-C4 124°; C11-C12-C13-N14 75°; C13-N14-C15-C16 -120°; C2 on C3 equatorial; C8 on C7 equatorial; C12 on C21 axial | 1.49 |
| 3 | C1-C2-C3-C4 134°; C11-C12-C13-N14 98°; C13-N14-C15-C16 -101°; C2 on C3 equatorial; C8 on C7 equatorial; C12 on C21 axial | 1.57 |
| 4 | C1-C2-C3-C4 136°; C11-C12-C13-N14 98°; C13-N14-C15-C16 -95°; C2 on C3 equatorial; C8 on C7 equatorial; C12 on C21 axial | 1.58 |
| 5 | C1-C2-C3-C4 117°; C11-C12-C13-N14 103°; C13-N14-C15-C16 -94° | 1.98 |